Conformers of CC(=O)C[C@@H]1N[C@H]1CC(=O)O (calculated, isolated molecules, atoms numbered as in the SMILES, hydrogens last, from a machine-learned potential, ±0.1 kcal/mol):

{"conformer": "1", "shape": "C1-C2-C4-C5 102°; C2-C4-C5-N6 55°; N6-C7-C8-C9 156°; C7-C8-C9-O10 3°; C8-C9-O11-H22 -179°", "relative_energy_kcal_per_mol": 0.00}
{"conformer": "2", "shape": "C1-C2-C4-C5 156°; C2-C4-C5-N6 40°; N6-C7-C8-C9 -61°; C7-C8-C9-O10 -134°; C8-C9-O11-H22 -7°; hydrogen bond N6-H···O3 2.09 Å; hydrogen bond O11-H···N6 1.86 Å", "relative_energy_kcal_per_mol": 0.85}
{"conformer": "3", "shape": "C1-C2-C4-C5 164°; C2-C4-C5-N6 -88°; N6-C7-C8-C9 161°; C7-C8-C9-O10 0°; C8-C9-O11-H22 -180°", "relative_energy_kcal_per_mol": 1.09}
{"conformer": "4", "shape": "C1-C2-C4-C5 176°; C2-C4-C5-N6 155°; N6-C7-C8-C9 42°; C7-C8-C9-O10 -35°; C8-C9-O11-H22 177°; hydrogen bond N6-H···O10 2.17 Å", "relative_energy_kcal_per_mol": 1.13}
{"conformer": "5", "shape": "C1-C2-C4-C5 177°; C2-C4-C5-N6 162°; N6-C7-C8-C9 -64°; C7-C8-C9-O10 -131°; C8-C9-O11-H22 -7°; hydrogen bond O11-H···N6 1.90 Å", "relative_energy_kcal_per_mol": 1.29}